# Heats of reaction (computed, isolated molecules, 298.15 K, ±3 kJ/mol)

reaction,ΔH (kJ/mol),Gibbs energy of reaction (kJ/mol)
C#C + CCP(C)(C)=O -> C#CCP(C)(C)=O + C,-33,-32
C=CCP(C)(C)=O -> C#CCP(C)(C)=O + [H][H],167,131
C#CCP(C)(=O)CCl + Cl -> C#CCP(C)(C)=O + ClCl,96,94
C#CC(Cl)P(C)(C)=O + Cl -> C#CCP(C)(C)=O + ClCl,95,93
CC + CP(C)(=O)CC=O -> CC(=O)CP(C)(C)=O + C,-50,-44
CC(CP(C)(C)=O)=NO + O -> CC(=O)CP(C)(C)=O + NO,47,39
COC(C)(O)CP(C)(C)=O -> CC(=O)CP(C)(C)=O + CO,35,-23
CC(=O)C(Cl)P(C)(C)=O + Cl -> CC(=O)CP(C)(C)=O + ClCl,104,101
CC + CC(C)CP(C)(C)=O -> CC(C)(C)CP(C)(C)=O + C,-18,-11
CC(C)(C)CP(C)(=O)CCl + Cl -> CC(C)(C)CP(C)(C)=O + ClCl,107,104
CC(C)(CCl)CP(C)(C)=O + Cl -> CC(C)(C)CP(C)(C)=O + ClCl,126,122
CC(C)(C)C + CP(C)(C)=O -> CC(C)(C)CP(C)(C)=O + C,0,3